# Calculated electron affinities of radicals (isolated molecules, 298.15 K, ±0.5 kcal/mol)

| radical | anion | electron affinity (kcal/mol) |
| --- | --- | --- |
| [C]#Cc1cnc(-c2ccccc2)nc1 | [C-]#Cc1cnc(-c2ccccc2)nc1 | 84.2 |
| [C]#Cc1cnc(Br)nc1 | [C-]#Cc1cnc(Br)nc1 | 89.0 |
| [C]#Cc1cnc(C#N)nc1 | [C-]#Cc1cnc(C#N)nc1 | 96.9 |